Computed geometry (gas phase, Å, at the energy minimum):

29
C13H9N5O2
H -3.581 -0.695 0.628
C -0.009 3.804 -1.843
H -3.571 -2.480 0.589
H -2.125 0.431 -1.055
C -1.631 -1.628 0.567
H -0.239 4.574 -2.565
H 1.982 1.178 1.595
C -0.834 -0.372 0.439
O -1.115 -2.673 0.912
N 2.591 -3.728 0.789
H 1.658 -2.657 2.954
C 1.402 -2.067 2.081
C 1.100 0.989 0.999
N 1.663 -2.151 -0.460
C -0.814 2.710 -1.681
N 2.224 -2.929 -1.260
C -0.455 1.737 -0.722
N 1.521 3.039 -0.137
C 0.362 -0.153 1.190
N 0.733 -1.004 2.251
C 1.882 -2.637 0.818
C 0.727 1.943 0.029
H -1.711 2.576 -2.272
H -3.215 -1.550 -0.869
C -1.222 0.578 -0.478
C 1.150 3.918 -1.041
O 2.831 -3.954 -0.514
C -3.098 -1.578 0.215
H 1.796 4.780 -1.159

Structure: CC(=O)c1cc2cccnc2cc1/N=C\c1nnon1

31
C10H12N4O5
H 0.854 -2.253 0.225
O 1.014 1.215 1.808
H -1.439 -2.005 4.244
O -1.515 -0.575 0.867
C 1.786 -2.068 -2.184
O -0.442 -1.615 2.538
H -2.741 3.154 0.596
N 0.418 1.880 -1.541
H -1.936 -0.489 3.436
H 1.611 -1.094 1.284
C 0.793 -1.228 0.582
C -0.893 2.335 1.125
H -2.192 1.852 -0.485
H 1.622 -1.604 -4.156
C 0.703 1.346 -2.724
C -1.657 -1.530 3.295
O 2.159 -2.846 -1.324
C 1.249 -0.684 -1.870
C 0.890 -0.283 -0.582
N 1.812 -2.343 -3.504
N 1.153 0.122 -2.939
N 0.268 1.701 0.735
H 0.582 1.986 -3.587
C -0.513 -1.078 1.318
H -2.460 -2.050 2.779
H 2.252 -3.196 -3.795
H 0.484 1.575 2.553
H -1.457 3.449 -0.609
C -1.886 2.730 0.081
C 0.528 1.078 -0.489
O -1.045 2.520 2.325

Structure: COC(=O)Cc1c(C(N)=O)ncnc1N(O)C(C)=O

23
C7H10O5S
H 0.575 0.084 -2.205
O -0.239 -2.078 0.219
H -1.998 -0.710 1.614
H 0.910 2.462 -0.800
C 1.825 2.006 1.216
C 1.283 1.749 -0.086
O -1.745 0.959 -1.467
H 0.501 -1.727 0.727
O -0.723 -2.127 -2.008
C -0.399 -1.323 -0.943
O -3.010 -1.117 -0.927
S -1.891 -0.240 -0.692
C 1.293 0.405 -0.250
H -2.751 0.845 1.141
C 0.825 -0.503 -1.326
H 1.978 2.961 1.685
C -1.890 0.191 1.021
H -1.638 -2.422 -1.886
H 2.545 0.482 2.684
O 1.805 -0.199 0.872
H 1.601 -1.222 -1.595
H -0.974 0.728 1.255
C 2.118 0.798 1.751

Structure: CS(=O)(=O)C(O)(O)Cc1ccco1

48
C16H26Cl2N2O2
C -2.778 -2.088 -2.008
H 5.264 -1.167 3.126
C -2.198 0.131 -0.694
O -1.367 2.389 0.936
H 1.298 1.866 -1.241
H 3.299 -1.142 0.144
H 0.599 1.319 0.249
H -2.236 -2.737 -1.321
H 3.730 0.505 2.641
N 4.620 -1.353 2.369
H -1.147 1.842 -1.392
H -0.496 -0.688 -2.969
H 5.145 -1.851 1.661
H 1.570 -2.576 0.250
H 0.234 -2.445 1.369
H -2.109 -1.854 -2.833
H 1.137 -0.103 1.989
H 1.593 -0.731 -1.750
C 0.747 -0.219 -1.280
H -3.350 2.937 2.563
C 1.277 1.020 -0.550
N -3.014 1.074 0.064
C -0.224 0.193 -2.387
O -4.417 -0.606 -1.196
H -2.174 1.123 -2.616
C 0.021 -1.222 -0.370
H 4.877 0.490 1.302
C 4.111 -0.100 1.815
C -3.231 -0.842 -1.300
C -1.233 -0.608 0.262
H -3.657 -2.604 -2.380
H -0.287 -2.042 -1.024
H 2.865 1.770 0.654
H 0.273 0.877 -3.078
C -1.459 0.891 -1.823
C 0.890 -1.859 0.719
H 2.109 -1.494 2.430
H -4.014 0.941 -0.016
H -1.792 -1.387 0.789
Cl 3.897 1.015 -1.291
C -2.548 2.097 0.788
C 2.670 0.892 0.039
H -3.423 3.996 1.150
C 1.736 -0.922 1.580
Cl -5.275 2.552 1.269
C -3.563 2.978 1.499
H -0.929 0.114 1.017
C 2.962 -0.373 0.846

Structure: CC(=O)[C@]1(NC(=O)CCl)CC[C@H]2C[C@H](Cl)[C@@H](CN)CC[C@H]2C1

48
C16H26Cl2N2O2
C 0.657 -0.941 -1.977
C -1.165 -2.913 0.819
H -0.174 -0.545 3.136
H 0.635 4.206 -4.053
H -1.395 -1.479 -1.789
O 0.528 3.647 0.001
H -1.742 -0.504 2.349
O -1.300 2.855 -3.221
H 0.780 -2.558 0.019
H -2.190 -2.598 0.622
C -1.089 1.180 -1.009
H -1.310 2.013 -0.341
H -1.319 -2.943 5.369
C -0.670 -2.355 2.157
H 0.923 -0.322 0.876
C 0.944 3.636 -3.184
H 2.064 1.123 -1.041
H -0.376 0.226 -3.464
C -1.478 -2.898 3.337
H 1.153 4.317 -2.359
H 1.541 -0.863 -1.335
Cl -1.271 -4.720 0.919
H -1.987 -0.329 0.137
H 1.350 0.566 -3.371
H 3.139 3.770 0.544
H -1.387 -3.979 3.367
C -0.181 2.721 -2.781
C 2.607 2.848 0.754
Cl 3.765 1.503 0.578
C -0.246 -2.585 -0.357
H -0.074 1.025 1.379
H -1.309 -1.438 4.775
N 1.316 1.796 -1.045
H 0.366 -2.689 2.280
H 0.862 -1.766 -2.662
C -0.700 -0.822 2.221
C 0.461 0.342 -2.774
C 0.134 1.530 -1.858
H -0.286 -3.405 -1.072
H -2.539 -2.668 3.162
H 2.266 2.858 1.785
H 1.856 3.078 -3.397
C 1.380 2.785 -0.141
C -0.112 -0.020 1.062
C -0.969 -0.122 -0.208
N -0.975 -2.377 4.607
H -1.926 1.100 -1.703
C -0.555 -1.289 -1.112

Structure: CC(=O)[C@]1(NC(=O)CCl)CC[C@H]2C[C@@H](Cl)[C@H](CN)CC[C@H]2C1

48
C16H26Cl2N2O2
C 1.014 -1.509 -3.114
H -0.982 -1.386 1.579
H 1.770 2.452 4.768
C 1.232 1.511 4.767
H 0.820 1.334 5.755
H -1.640 2.067 0.186
H -3.740 -0.163 3.726
C -2.683 0.070 3.645
C 0.543 -1.927 -0.617
H 2.120 1.570 -1.886
C 0.503 1.898 0.070
H 1.370 1.902 0.739
C 1.395 -0.030 -3.067
O -3.348 1.246 1.691
H 0.385 -2.971 -4.548
Cl 2.823 0.221 -4.150
H 2.558 -0.001 -1.249
Cl 2.408 0.212 4.433
C -1.016 0.770 1.752
H -0.941 -1.170 -5.785
C -0.891 -0.517 0.920
N -0.019 0.701 2.816
H -1.550 -1.641 -4.360
H 1.593 -2.225 -0.652
C -0.792 1.998 0.866
H 1.256 -0.536 0.831
H 0.712 0.012 2.761
H 0.595 0.551 -3.524
H -0.913 -1.341 -2.118
C 0.080 1.629 3.783
C -2.442 0.767 2.332
H -0.290 -2.965 -2.293
H -0.808 2.888 1.493
H 1.218 -1.590 -5.252
O -0.711 2.544 3.942
H 1.927 -2.089 -2.943
H -2.401 0.744 4.454
H -0.374 0.666 -1.409
C -0.002 -1.940 -2.045
C 1.742 0.563 -1.709
N -0.764 -1.176 -4.791
H -1.735 -0.547 0.226
C 0.416 -0.590 0.128
H -2.084 -0.835 3.737
C 0.525 0.632 -0.783
C 0.486 -1.881 -4.501
H 0.035 -2.695 -0.029
H 0.598 2.776 -0.572

Structure: CC(=O)[C@]1(NC(=O)CCl)CC[C@H]2C[C@@H](Cl)[C@H](CN)CC[C@@H]2C1